Conformers, calculated (isolated molecules, atoms numbered as in the SMILES, hydrogens last, from a machine-learned potential, ±0.1 kcal/mol)

NN(/C=N/O)/C(=N\c1nnn[nH]1)c1cocc1F

conformer  shape                                                                                                                  energy above the lowest (kcal/mol)
1          H19-N1-N2-C3 79°; N1-N2-C3-N4 3°; C3-N4-O5-H22 178°; N1-N2-C6-N7 22°; C6-N7-C8-N9 40°; hydrogen bond N1-H···N9 2.23 Å  0.00
2          H19-N1-N2-C3 77°; N1-N2-C3-N4 7°; C3-N4-O5-H22 176°; N1-N2-C6-N7 26°; C6-N7-C8-N9 35°; hydrogen bond N1-H···N9 2.18 Å  1.54

NN(/C=N\O)/C(=N\c1nnn[nH]1)c1cocc1F

conformer  shape                                                                                                                                                    energy above the lowest (kcal/mol)
1          H19-N1-N2-C3 107°; N1-N2-C3-N4 -140°; C3-N4-O5-H22 173°; N1-N2-C6-N7 29°; C6-N7-C8-N9 13°; hydrogen bond N1-H···N9 1.96 Å                                0.00
2          H19-N1-N2-C3 67°; N1-N2-C3-N4 41°; C3-N4-O5-H22 179°; N1-N2-C6-N7 18°; C6-N7-C8-N9 44°; hydrogen bond N1-H···N9 2.27 Å; hydrogen bond N1-H···O5 2.01 Å   0.41
3          H19-N1-N2-C3 65°; N1-N2-C3-N4 44°; C3-N4-O5-H22 -180°; N1-N2-C6-N7 21°; C6-N7-C8-N9 41°; hydrogen bond N1-H···N9 2.23 Å; hydrogen bond N1-H···O5 2.03 Å  0.98
4          H19-N1-N2-C3 91°; N1-N2-C3-N4 -179°; C3-N4-O5-H22 -172°; N1-N2-C6-N7 91°; C6-N7-C8-N9 -47°                                                               2.27

F[C@H]1C=C[C@@H](C2CC2)C=C1

conformer  shape              energy above the lowest (kcal/mol)
1          C4-C5-C6-C7 -152°  0.00
2          C4-C5-C6-C7 78°    1.40